Proton affinities (computed, gas phase, 298.15 K, ±0.02 eV)

N#CC(N)(CCc1ccccc1)c1ccncc1:

ion formed: atom | proton affinity (eV)
N#CC(N)(CCc1ccccc1)c1cc[nH+]cc1: N | 9.878
N#CC([NH3+])(CCc1ccccc1)c1ccncc1: N | 9.244
[NH+]#CC(N)(CCc1ccccc1)c1ccncc1: N | 8.551

N#CC(N)(CCl)C(F)F:

N#CC([NH3+])(CCl)C(F)F: N | 8.495
[NH+]#CC(N)(CCl)C(F)F: N | 8.050

N#CC(N)(CCl)CC1CC1:

N#CC([NH3+])(CCl)CC1CC1: N | 8.992
[NH+]#CC(N)(CCl)CC1CC1: N | 8.362

N#CC(N)(CCl)CCl:

N#CC([NH3+])(CCl)CCl: N | 8.727
[NH+]#CC(N)(CCl)CCl: N | 8.190

N#CC(N)(CCl)Oc1ccccc1:

N#CC([NH3+])(CCl)Oc1ccccc1: N | 8.806
[NH+]#CC(N)(CCl)Oc1ccccc1: N | 8.139

N#CC(N)(CF)CC(N)=O:

N#CC([NH3+])(CF)CC(N)=O: N | 9.342
N#CC(N)(CF)CC(N)=[OH+]: O | 9.243

N#CC(N)(CF)CF:

N#CC([NH3+])(CF)CF: N | 8.629
[NH+]#CC(N)(CF)CF: N | 8.114

N#CC(N)(CN)Oc1ccccc1:

N#CC(N)(C[NH3+])Oc1ccccc1: N | 9.368
N#CC([NH3+])(CN)Oc1ccccc1: N | 9.255
[NH+]#CC(N)(CN)Oc1ccccc1: N | 8.379

N#CC(N)(CO)C[N+](=O)[O-]:

N#CC([NH3+])(CO)C[N+](=O)[O-]: N | 8.831
[NH+]#CC(N)(CO)C[N+](=O)[O-]: N | 8.218
N#CC(N)(C[OH2+])C[N+](=O)[O-]: O | 8.078

N#CC(N)(Cc1ccc(C(F)(F)F)cc1)C1CC1:

N#CC([NH3+])(Cc1ccc(C(F)(F)F)cc1)C1CC1: N | 9.061
[NH+]#CC(N)(Cc1ccc(C(F)(F)F)cc1)C1CC1: N | 8.340

N#CC(N)(Cc1cccs1)Oc1ccccc1:

N#CC([NH3+])(Cc1cccs1)Oc1ccccc1: N | 9.104
[NH+]#CC(N)(Cc1cccs1)Oc1ccccc1: N | 8.399

N#CC(N)(Cl)CC1CO1:

N#CC([NH3+])(Cl)CC1CO1: N | 8.794
[NH+]#CC(N)(Cl)CC1CO1: N | 8.102